Conformers (computed, isolated molecules, atoms numbered as in the SMILES, hydrogens last, ±0.1 kcal/mol)

**CN(O)c1cccc2ncccc12**

conformer: shape, relative energy (kcal/mol)
1: C1-N2-O3-H17 -129°; C1-N2-C4-C5 -99°, 0.00
2: C1-N2-O3-H17 -106°; C1-N2-C4-C5 -6°, 1.76
3: C1-N2-O3-H17 -54°; C1-N2-C4-C5 107°, 2.97

**CN(O)c1ccncn1**

1: C1-N2-O3-H13 106°; C1-N2-C4-C5 150°, 0.00
2: C1-N2-O3-H13 69°; C1-N2-C4-C5 -156°, 1.69

**CN(O)c1nncc(S(=O)(=O)NC(F)(F)F)c1C(N)=O**

1: C1-N2-O3-H24 115°; C1-N2-C4-N5 -12°; C7-C8-S9-O10 -133°; C8-S9-N12-C13 -77°; S9-N12-C13-F14 48°; hydrogen bond N12-H···O20 1.92 Å, 0.00
2: C1-N2-O3-H24 110°; C1-N2-C4-N5 -113°; C7-C8-S9-O10 1°; C8-S9-N12-C13 -77°; S9-N12-C13-F14 167°; hydrogen bond O3-H···N5 1.88 Å; hydrogen bond N12-H···O20 1.89 Å, 0.34
3: C1-N2-O3-H24 -109°; C1-N2-C4-N5 14°; C7-C8-S9-O10 -140°; C8-S9-N12-C13 -78°; S9-N12-C13-F14 49°; hydrogen bond N12-H···O20 1.95 Å, 3.35

**CN(O)c1nnn(B(O)O)n1**

1: C1-N2-O3-H15 126°; C1-N2-C4-N5 -34°; N6-N7-B8-O9 178°; N7-B8-O9-H16 0°; N7-B8-O10-H17 180°; hydrogen bond O9-H···N11 2.29 Å, 0.00
2: C1-N2-O3-H15 -140°; C1-N2-C4-N5 -166°; N6-N7-B8-O9 -1°; N7-B8-O9-H16 180°; N7-B8-O10-H17 0°, 0.36